Conformers of OCCC1=C[C@H](c2ccncc2)C1, calculated (isolated molecules, atoms numbered as in the SMILES, hydrogens last, ±0.004 eV)

conformer	shape	relative energy (eV)
1	H14-O1-C2-C3 -48°; O1-C2-C3-C4 63°; C2-C3-C4-C5 -105°; C5-C6-C7-C8 -40°	0.000
2	H14-O1-C2-C3 45°; O1-C2-C3-C4 -63°; C2-C3-C4-C5 98°; C5-C6-C7-C8 127°	0.004
3	H14-O1-C2-C3 -180°; O1-C2-C3-C4 178°; C2-C3-C4-C5 0°; C5-C6-C7-C8 -41°	0.043
4	H14-O1-C2-C3 -180°; O1-C2-C3-C4 176°; C2-C3-C4-C5 118°; C5-C6-C7-C8 141°	0.046
5	H14-O1-C2-C3 -177°; O1-C2-C3-C4 -65°; C2-C3-C4-C5 -119°; C5-C6-C7-C8 -44°	0.049